**Conformers, computed (isolated molecules, atoms numbered as in the SMILES, hydrogens last, machine-learned potential, ±0.004 eV)**

C=CCNC(=O)OCOC:

| conformer | shape | relative energy (eV) |
| --- | --- | --- |
| 1 | C1-C2-C3-N4 -3°; C2-C3-N4-C5 90°; C3-N4-C5-O6 13°; N4-C5-O7-C8 179°; C5-O7-C8-O9 -100° | 0.000 |
| 2 | C1-C2-C3-N4 122°; C2-C3-N4-C5 87°; C3-N4-C5-O6 10°; N4-C5-O7-C8 174°; C5-O7-C8-O9 -86° | 0.027 |
| 3 | C1-C2-C3-N4 -120°; C2-C3-N4-C5 -91°; C3-N4-C5-O6 -12°; N4-C5-O7-C8 178°; C5-O7-C8-O9 178° | 0.063 |
| 4 | C1-C2-C3-N4 121°; C2-C3-N4-C5 99°; C3-N4-C5-O6 11°; N4-C5-O7-C8 -178°; C5-O7-C8-O9 178° | 0.064 |
| 5 | C1-C2-C3-N4 -120°; C2-C3-N4-C5 -96°; C3-N4-C5-O6 -10°; N4-C5-O7-C8 177°; C5-O7-C8-O9 180° | 0.067 |

C=CCNC(=O)OCSC:

| conformer | shape | relative energy (eV) |
| --- | --- | --- |
| 1 | C1-C2-C3-N4 122°; C2-C3-N4-C5 129°; C3-N4-C5-O6 -2°; N4-C5-O7-C8 -178°; C5-O7-C8-S9 91° | 0.000 |
| 2 | C1-C2-C3-N4 121°; C2-C3-N4-C5 91°; C3-N4-C5-O6 12°; N4-C5-O7-C8 -178°; C5-O7-C8-S9 -176° | 0.041 |
| 3 | C1-C2-C3-N4 121°; C2-C3-N4-C5 100°; C3-N4-C5-O6 9°; N4-C5-O7-C8 -177°; C5-O7-C8-S9 179° | 0.042 |
| 4 | C1-C2-C3-N4 121°; C2-C3-N4-C5 114°; C3-N4-C5-O6 3°; N4-C5-O7-C8 -180°; C5-O7-C8-S9 -180° | 0.045 |
| 5 | C1-C2-C3-N4 -120°; C2-C3-N4-C5 -94°; C3-N4-C5-O6 -11°; N4-C5-O7-C8 178°; C5-O7-C8-S9 173° | 0.046 |

C=CCNC(=O)OCc1ccccc1:

| conformer | shape | relative energy (eV) |
| --- | --- | --- |
| 1 | C1-C2-C3-N4 6°; C2-C3-N4-C5 -86°; C3-N4-C5-O6 -14°; N4-C5-O7-C8 -173°; C5-O7-C8-C9 86° | 0.000 |
| 2 | C1-C2-C3-N4 122°; C2-C3-N4-C5 86°; C3-N4-C5-O6 13°; N4-C5-O7-C8 176°; C5-O7-C8-C9 -85° | 0.011 |
| 3 | C1-C2-C3-N4 -122°; C2-C3-N4-C5 -93°; C3-N4-C5-O6 -12°; N4-C5-O7-C8 -178°; C5-O7-C8-C9 86° | 0.012 |
| 4 | C1-C2-C3-N4 -4°; C2-C3-N4-C5 93°; C3-N4-C5-O6 11°; N4-C5-O7-C8 -173°; C5-O7-C8-C9 86° | 0.015 |
| 5 | C1-C2-C3-N4 122°; C2-C3-N4-C5 96°; C3-N4-C5-O6 10°; N4-C5-O7-C8 -173°; C5-O7-C8-C9 85° | 0.017 |

C=CCOC(=O)NCC(=O)O:

| conformer | shape | relative energy (eV) |
| --- | --- | --- |
| 1 | C1-C2-C3-O4 124°; C2-C3-O4-C5 176°; C3-O4-C5-O6 0°; O4-C5-N7-C8 -172°; C5-N7-C8-C9 159° | 0.000 |
| 2 | C1-C2-C3-O4 -124°; C2-C3-O4-C5 -178°; C3-O4-C5-O6 -1°; O4-C5-N7-C8 -166°; C5-N7-C8-C9 77° | 0.007 |
| 3 | C1-C2-C3-O4 124°; C2-C3-O4-C5 176°; C3-O4-C5-O6 -1°; O4-C5-N7-C8 -166°; C5-N7-C8-C9 76° | 0.008 |
| 4 | C1-C2-C3-O4 -1°; C2-C3-O4-C5 179°; C3-O4-C5-O6 -1°; O4-C5-N7-C8 -165°; C5-N7-C8-C9 76° | 0.011 |
| 5 | C1-C2-C3-O4 1°; C2-C3-O4-C5 -179°; C3-O4-C5-O6 0°; O4-C5-N7-C8 -166°; C5-N7-C8-C9 82° | 0.012 |

C=CCOC(=O)NCC(=O)OC:

| conformer | shape | relative energy (eV) |
| --- | --- | --- |
| 1 | C1-C2-C3-O4 -6°; C2-C3-O4-C5 86°; C3-O4-C5-O6 5°; O4-C5-N7-C8 162°; C5-N7-C8-C9 -74° | 0.000 |
| 2 | C1-C2-C3-O4 -117°; C2-C3-O4-C5 -80°; C3-O4-C5-O6 -1°; O4-C5-N7-C8 -178°; C5-N7-C8-C9 178° | 0.001 |
| 3 | C1-C2-C3-O4 0°; C2-C3-O4-C5 179°; C3-O4-C5-O6 0°; O4-C5-N7-C8 -178°; C5-N7-C8-C9 175° | 0.015 |
| 4 | C1-C2-C3-O4 125°; C2-C3-O4-C5 175°; C3-O4-C5-O6 0°; O4-C5-N7-C8 177°; C5-N7-C8-C9 -173° | 0.015 |
| 5 | C1-C2-C3-O4 1°; C2-C3-O4-C5 -179°; C3-O4-C5-O6 0°; O4-C5-N7-C8 -165°; C5-N7-C8-C9 79° | 0.031 |

C=CCOC(=O)NCC(C)=O:

| conformer | shape | relative energy (eV) |
| --- | --- | --- |
| 1 | C1-C2-C3-O4 118°; C2-C3-O4-C5 80°; C3-O4-C5-O6 1°; O4-C5-N7-C8 179°; C5-N7-C8-C9 180° | 0.000 |
| 2 | C1-C2-C3-O4 -125°; C2-C3-O4-C5 -178°; C3-O4-C5-O6 -1°; O4-C5-N7-C8 179°; C5-N7-C8-C9 -180° | 0.014 |
| 3 | C1-C2-C3-O4 125°; C2-C3-O4-C5 175°; C3-O4-C5-O6 0°; O4-C5-N7-C8 165°; C5-N7-C8-C9 -82° | 0.049 |
| 4 | C1-C2-C3-O4 125°; C2-C3-O4-C5 179°; C3-O4-C5-O6 -1°; O4-C5-N7-C8 -164°; C5-N7-C8-C9 82° | 0.051 |
| 5 | C1-C2-C3-O4 -1°; C2-C3-O4-C5 178°; C3-O4-C5-O6 1°; O4-C5-N7-C8 165°; C5-N7-C8-C9 -83° | 0.053 |